Reaction enthalpies from bond strengths, computed (gas phase, 298.15 K, bond dissociation enthalpies in kcal/mol, from a machine-learned potential, ±0.5 kcal/mol)

CC(=O)c1ccc(O)cn1 + Cl (hydrogen chloride) → O=C(CCl)c1ccc(O)cn1 + [H][H] (hydrogen): ΔH 19.7 kcal/mol
  broken: C-H in CC(=O)c1ccc(O)cn1 95.8, Cl-H in Cl (hydrogen chloride) 103.0
  formed: C-Cl in O=C(CCl)c1ccc(O)cn1 75.0, H-H in [H][H] (hydrogen) 104.1